Bond dissociation enthalpy by substituent (computed, isolated molecules, 298.15 K, machine-learned potential, ±0.4 kcal/mol)

{"substituent": "2-hydroxyethyl", "molecule": "C=Cc1cccc(CCCO)c1", "product": "C=Cc1[c]ccc(CCCO)c1 + [H]", "bond_dissociation_enthalpy_kcal_per_mol": 112.5}
{"substituent": "methylthio", "molecule": "C=Cc1cccc(CSC)c1", "product": "C=Cc1[c]ccc(CSC)c1 + [H]", "bond_dissociation_enthalpy_kcal_per_mol": 112.5}
{"substituent": "amino", "molecule": "C=Cc1cccc(CN)c1", "product": "C=Cc1[c]ccc(CN)c1 + [H]", "bond_dissociation_enthalpy_kcal_per_mol": 112.3}
{"substituent": "chloro", "molecule": "C=Cc1cccc(CCl)c1", "product": "C=Cc1[c]ccc(CCl)c1 + [H]", "bond_dissociation_enthalpy_kcal_per_mol": 112.4}
{"substituent": "cyclobutyl", "molecule": "C=Cc1cccc(CC2CCC2)c1", "product": "C=Cc1[c]ccc(CC2CCC2)c1 + [H]", "bond_dissociation_enthalpy_kcal_per_mol": 112.4}
{"substituent": "benzyl", "molecule": "C=Cc1cccc(CCc2ccccc2)c1", "product": "C=Cc1[c]ccc(CCc2ccccc2)c1 + [H]", "bond_dissociation_enthalpy_kcal_per_mol": 112.9}
{"substituent": "propargyl", "molecule": "C#CCCc1cccc(C=C)c1", "product": "C#CCCc1cc[c]c(C=C)c1 + [H]", "bond_dissociation_enthalpy_kcal_per_mol": 112.4}
{"substituent": "vinyl", "molecule": "C=CCc1cccc(C=C)c1", "product": "C=CCc1cc[c]c(C=C)c1 + [H]", "bond_dissociation_enthalpy_kcal_per_mol": 112.4}
{"substituent": "carbamoyl", "molecule": "C=Cc1cccc(CC(N)=O)c1", "product": "C=Cc1[c]ccc(CC(N)=O)c1 + [H]", "bond_dissociation_enthalpy_kcal_per_mol": 113.3}
{"substituent": "hydroxymethyl", "molecule": "C=Cc1cccc(CCO)c1", "product": "C=Cc1[c]ccc(CCO)c1 + [H]", "bond_dissociation_enthalpy_kcal_per_mol": 112.5}
{"substituent": "ethyl", "molecule": "C=Cc1cccc(CCC)c1", "product": "C=Cc1[c]ccc(CCC)c1 + [H]", "bond_dissociation_enthalpy_kcal_per_mol": 112.4}
{"substituent": "methoxymethyl", "molecule": "C=Cc1cccc(CCOC)c1", "product": "C=Cc1[c]ccc(CCOC)c1 + [H]", "bond_dissociation_enthalpy_kcal_per_mol": 112.4}
{"substituent": "chloromethyl", "molecule": "C=Cc1cccc(CCCl)c1", "product": "C=Cc1[c]ccc(CCCl)c1 + [H]", "bond_dissociation_enthalpy_kcal_per_mol": 112.5}
{"substituent": "H", "molecule": "C=Cc1cccc(C)c1", "product": "C=Cc1[c]ccc(C)c1 + [H]", "bond_dissociation_enthalpy_kcal_per_mol": 112.4}
{"substituent": "cyanomethyl", "molecule": "C=Cc1cccc(CCC#N)c1", "product": "C=Cc1[c]ccc(CCC#N)c1 + [H]", "bond_dissociation_enthalpy_kcal_per_mol": 112.8}

{"substituent": "methyl", "molecule": "CCC(Cl)P(C)C", "product": "CC[CH]P(C)C + [Cl]", "bond_dissociation_enthalpy_kcal_per_mol": 81.2}
{"substituent": "ethynyl", "molecule": "C#CCC(Cl)P(C)C", "product": "C#CC[CH]P(C)C + [Cl]", "bond_dissociation_enthalpy_kcal_per_mol": 80.5}
{"substituent": "trifluoromethoxy", "molecule": "CP(C)C(Cl)COC(F)(F)F", "product": "CP(C)[CH]COC(F)(F)F + [Cl]", "bond_dissociation_enthalpy_kcal_per_mol": 79.4}
{"substituent": "methylsulfonyl", "molecule": "CP(C)C(Cl)CS(C)(=O)=O", "product": "CP(C)[CH]CS(C)(=O)=O + [Cl]", "bond_dissociation_enthalpy_kcal_per_mol": 77.0}
{"substituent": "H", "molecule": "CC(Cl)P(C)C", "product": "C[CH]P(C)C + [Cl]", "bond_dissociation_enthalpy_kcal_per_mol": 80.9}
{"substituent": "propargyl", "molecule": "C#CCCC(Cl)P(C)C", "product": "C#CCC[CH]P(C)C + [Cl]", "bond_dissociation_enthalpy_kcal_per_mol": 81.4}
{"substituent": "amino", "molecule": "CP(C)C(Cl)CN", "product": "CP(C)[CH]CN + [Cl]", "bond_dissociation_enthalpy_kcal_per_mol": 81.6}

{"substituent": "H", "molecule": "CCCCOC", "product": "[CH2]CC + [CH2]OC", "bond_dissociation_enthalpy_kcal_per_mol": 86.4}
{"substituent": "mercapto", "molecule": "COCCCCS", "product": "[CH2]OC + [CH2]CCS", "bond_dissociation_enthalpy_kcal_per_mol": 86.5}
{"substituent": "phenyl", "molecule": "COCCCCc1ccccc1", "product": "[CH2]OC + [CH2]CCc1ccccc1", "bond_dissociation_enthalpy_kcal_per_mol": 86.5}
{"substituent": "ethyl", "molecule": "CCCCCCOC", "product": "[CH2]CCCC + [CH2]OC", "bond_dissociation_enthalpy_kcal_per_mol": 85.8}
{"substituent": "dimethylamino", "molecule": "COCCCCN(C)C", "product": "[CH2]OC + [CH2]CCN(C)C", "bond_dissociation_enthalpy_kcal_per_mol": 86.9}
{"substituent": "carbamoyl", "molecule": "COCCCCC(N)=O", "product": "[CH2]OC + [CH2]CCC(N)=O", "bond_dissociation_enthalpy_kcal_per_mol": 87.2}
{"substituent": "acetamido", "molecule": "COCCCCNC(C)=O", "product": "[CH2]OC + [CH2]CCNC(C)=O", "bond_dissociation_enthalpy_kcal_per_mol": 88.2}
{"substituent": "hydroxy", "molecule": "COCCCCO", "product": "[CH2]OC + [CH2]CCO", "bond_dissociation_enthalpy_kcal_per_mol": 88.6}
{"substituent": "trifluoromethyl", "molecule": "COCCCCC(F)(F)F", "product": "[CH2]OC + [CH2]CCC(F)(F)F", "bond_dissociation_enthalpy_kcal_per_mol": 86.9}
{"substituent": "tert-butyl", "molecule": "COCCCCC(C)(C)C", "product": "[CH2]OC + [CH2]CCC(C)(C)C", "bond_dissociation_enthalpy_kcal_per_mol": 86.6}
{"substituent": "azidocarbonyl", "molecule": "COCCCCC(=O)N=[N+]=[N-]", "product": "[CH2]OC + [CH2]CCC(=O)N=[N+]=[N-]", "bond_dissociation_enthalpy_kcal_per_mol": 88.7}
{"substituent": "aminomethyl", "molecule": "COCCCCCN", "product": "[CH2]OC + [CH2]CCCN", "bond_dissociation_enthalpy_kcal_per_mol": 86.4}
{"substituent": "bromo", "molecule": "COCCCCBr", "product": "[CH2]OC + [CH2]CCBr", "bond_dissociation_enthalpy_kcal_per_mol": 87.3}
{"substituent": "acetyl", "molecule": "COCCCCC(C)=O", "product": "[CH2]OC + [CH2]CCC(C)=O", "bond_dissociation_enthalpy_kcal_per_mol": 87.0}
{"substituent": "isopropyl", "molecule": "COCCCCC(C)C", "product": "[CH2]OC + [CH2]CCC(C)C", "bond_dissociation_enthalpy_kcal_per_mol": 86.5}
{"substituent": "nitro", "molecule": "COCCCC[N+](=O)[O-]", "product": "[CH2]OC + [CH2]CC[N+](=O)[O-]", "bond_dissociation_enthalpy_kcal_per_mol": 87.8}
{"substituent": "benzyl", "molecule": "COCCCCCc1ccccc1", "product": "[CH2]OC + [CH2]CCCc1ccccc1", "bond_dissociation_enthalpy_kcal_per_mol": 86.4}
{"substituent": "methyl", "molecule": "CCCCCOC", "product": "[CH2]CCC + [CH2]OC", "bond_dissociation_enthalpy_kcal_per_mol": 86.4}
{"substituent": "methylsulfonyl", "molecule": "COCCCCS(C)(=O)=O", "product": "[CH2]OC + [CH2]CCS(C)(=O)=O", "bond_dissociation_enthalpy_kcal_per_mol": 87.4}
{"substituent": "chloro", "molecule": "COCCCCCl", "product": "[CH2]OC + [CH2]CCCl", "bond_dissociation_enthalpy_kcal_per_mol": 87.3}
{"substituent": "hydroxymethyl", "molecule": "COCCCCCO", "product": "[CH2]OC + [CH2]CCCO", "bond_dissociation_enthalpy_kcal_per_mol": 86.8}
{"substituent": "methoxy", "molecule": "COCCCCOC", "product": "[CH2]OC + [CH2]CCOC", "bond_dissociation_enthalpy_kcal_per_mol": 86.8}
{"substituent": "fluoro", "molecule": "COCCCCF", "product": "[CH2]OC + [CH2]CCF", "bond_dissociation_enthalpy_kcal_per_mol": 87.2}
{"substituent": "methoxycarbonyl", "molecule": "COCCCCC(=O)OC", "product": "[CH2]OC + [CH2]CCC(=O)OC", "bond_dissociation_enthalpy_kcal_per_mol": 86.6}
{"substituent": "ethynyl", "molecule": "C#CCCCCOC", "product": "C#CCC[CH2] + [CH2]OC", "bond_dissociation_enthalpy_kcal_per_mol": 86.9}
{"substituent": "amino", "molecule": "COCCCCN", "product": "[CH2]OC + [CH2]CCN", "bond_dissociation_enthalpy_kcal_per_mol": 86.4}
{"substituent": "cyano", "molecule": "COCCCCC#N", "product": "[CH2]OC + [CH2]CCC#N", "bond_dissociation_enthalpy_kcal_per_mol": 87.5}
{"substituent": "carboxy", "molecule": "COCCCCC(=O)O", "product": "[CH2]OC + [CH2]CCC(=O)O", "bond_dissociation_enthalpy_kcal_per_mol": 87.1}
{"substituent": "cyclopropyl", "molecule": "COCCCCC1CC1", "product": "[CH2]OC + [CH2]CCC1CC1", "bond_dissociation_enthalpy_kcal_per_mol": 86.5}
{"substituent": "acetoxy", "molecule": "COCCCCOC(C)=O", "product": "[CH2]OC + [CH2]CCOC(C)=O", "bond_dissociation_enthalpy_kcal_per_mol": 87.2}
{"substituent": "vinyl", "molecule": "C=CCCCCOC", "product": "[CH2]CCC=C + [CH2]OC", "bond_dissociation_enthalpy_kcal_per_mol": 86.7}
{"substituent": "formyl", "molecule": "COCCCCC=O", "product": "[CH2]OC + [CH2]CCC=O", "bond_dissociation_enthalpy_kcal_per_mol": 87.6}
{"substituent": "dimethoxyphosphoryl", "molecule": "COCCCCP(=O)(OC)OC", "product": "[CH2]OC + [CH2]CCP(=O)(OC)OC", "bond_dissociation_enthalpy_kcal_per_mol": 87.5}
{"substituent": "methylthio", "molecule": "COCCCCSC", "product": "[CH2]OC + [CH2]CCSC", "bond_dissociation_enthalpy_kcal_per_mol": 86.7}